**Conformers (computed, gas phase, atoms numbered as in the SMILES, hydrogens last, machine-learned potential, ±0.4 kJ/mol)**

**C#CCOC(=O)/C=C/CC**

{"conformer": "1", "shape": "C2-C3-O4-C5 180°; C3-O4-C5-O6 0°; O4-C5-C7-C8 -180°; C7-C8-C9-C10 0°", "delta_e_kj_per_mol": 0.00}
{"conformer": "2", "shape": "C2-C3-O4-C5 -180°; C3-O4-C5-O6 0°; O4-C5-C7-C8 -179°; C7-C8-C9-C10 -119°", "delta_e_kj_per_mol": 0.68}
{"conformer": "3", "shape": "C2-C3-O4-C5 -82°; C3-O4-C5-O6 -2°; O4-C5-C7-C8 180°; C7-C8-C9-C10 0°", "delta_e_kj_per_mol": 0.99}
{"conformer": "4", "shape": "C2-C3-O4-C5 180°; C3-O4-C5-O6 0°; O4-C5-C7-C8 1°; C7-C8-C9-C10 0°", "delta_e_kj_per_mol": 1.98}
{"conformer": "5", "shape": "C2-C3-O4-C5 180°; C3-O4-C5-O6 0°; O4-C5-C7-C8 0°; C7-C8-C9-C10 -119°", "delta_e_kj_per_mol": 2.42}

**C#CCOC(=O)/C=C\CC**

{"conformer": "1", "shape": "C2-C3-O4-C5 180°; C3-O4-C5-O6 0°; O4-C5-C7-C8 173°; C7-C8-C9-C10 94°", "delta_e_kj_per_mol": 0.00}
{"conformer": "2", "shape": "C2-C3-O4-C5 179°; C3-O4-C5-O6 0°; O4-C5-C7-C8 -170°; C7-C8-C9-C10 -100°", "delta_e_kj_per_mol": 0.06}
{"conformer": "3", "shape": "C2-C3-O4-C5 179°; C3-O4-C5-O6 0°; O4-C5-C7-C8 -176°; C7-C8-C9-C10 -112°", "delta_e_kj_per_mol": 0.26}